**Tautomeric equilibria, calculated (gas phase, 298.15 K, from a machine-learned potential, ±1.9 kJ/mol)**

tautomer A	tautomer B	ΔH (A to B) (kJ/mol)	ΔG (A to B) (kJ/mol)
O=NCC[N+](=O)[O-]	O=[N+]([O-])CC=NO	-61.0	-61.0
O=NCC[N+](=O)[O-]	[O-][N+](O)=CC=NO	-33.9	-32.1
O=NCC[N+](=O)[O-]	O=[N+]([O-])C=CNO	-22.7	-20.5
O=NCC[N+](=O)[O-]	O=NCC=[N+]([O-])O	49.6	47.6
C=CC(C)CCOC(C)=O	C=CC(C)CCOC(=C)O	106.7	109.3
C=CC=C(C(C)=O)N(C)C	C=CC=C(C(=C)O)N(C)C	34.0	38.4
COOC(C)CCC(N)=O	COOC(C)CC=C(N)O	84.3	87.6
COOC(C)CCC(N)=O	COOC(C)CCC(=N)O	47.3	48.8
CCCNC(=O)c1cccc(C(C)C)c1	CCCN=C(O)c1cccc(C(C)C)c1	56.4	56.3
C=CCCC(=S)C#N	C=CCC=C(S)C#N	-8.9	-10.5
CC(C)(C)CC(=O)CF	CC(C)(C)CC(O)=CF	37.5	39.8
CC(C)(C)CC(=O)CF	CC(C)(C)C=C(O)CF	42.5	43.6
CC(=O)Nc1ncc(C#N)cn1	CC(=O)N=c1ncc(C#N)c[nH]1	50.3	50.8
CC(=O)Nc1ncc(C#N)cn1	C=C(O)Nc1ncc(C#N)cn1	72.0	74.0
CC(=O)Nc1ncc(C#N)cn1	CC(O)=Nc1ncc(C#N)cn1	34.7	35.2
CC(=O)Nc1ncc(C#N)cn1	C=C(O)N=c1ncc(C#N)c[nH]1	139.5	141.4